Electron affinities of radicals, computed (gas phase, 298.15 K, ±2 kJ/mol)

radical	anion	electron affinity (kJ/mol)
[C]#Cc1ccncc1N	[C-]#Cc1ccncc1N	332.8
C#Cc1ccncc1[NH]	C#Cc1ccncc1[NH-]	211.9
[CH2]C(=O)C(C)(C)CC=O	[CH2-]C(=O)C(C)(C)CC=O	215.4
CC(=O)C(C)(C)[CH]C=O	CC(=O)C(C)(C)[CH-]C=O	218.6
[NH]CCC#CCC1CC1	[NH-]CCC#CCC1CC1	93.8
CSC(C[O])CO	CSC(C[O-])CO	268.9
[O]CC=CCC1CC1	[O-]CC=CCC1CC1	190.4